## Tautomers, calculated (gas phase, 298.15 K, from a machine-learned potential, ±0.9 kcal/mol)

tautomer A: tautomer B; ΔH (A to B) (kcal/mol); ΔG (A to B) (kcal/mol)
CN(C)C(=O)c1nnnc(C#Cc2nnc(NO)s2)c1C#CCl: CN(C)C(=O)c1nnnc(C#Cc2n[nH]c(=NO)s2)c1C#CCl; -0.8; -1.1
CN(C)C(C=NO)(Cc1c[nH]nn1)NOC(F)F: CN(C)C(CN=O)(Cc1c[nH]nn1)NOC(F)F; 15.6; 15.5
CN(C)C(C=NO)(Cc1c[nH]nn1)NOC(F)F: CN(C)C(CN=O)(Cc1cn[nH]n1)NOC(F)F; 13.0; 13.2
CN(C)C(C=NO)(Cc1c[nH]nn1)NOC(F)F: CN(C)C(CN=O)(Cc1cnn[nH]1)NOC(F)F; 17.9; 18.3
CN(C)C(C=NO)(Cc1c[nH]nn1)NOC(F)F: CN(C)C(C=NO)(Cc1cn[nH]n1)NOC(F)F; -0.9; -0.8
CN(C)C(CO)C1CCNCC1[N+](=O)[O-]: CN(C)C(CO)C1CCNCC1=[N+]([O-])O; 9.5; 9.5
CN(C)C(Nc1cccc(O)c1)C1CCCCCCS1: CN(C)C(NC1=CC(=O)CC=C1)C1CCCCCCS1; 11.9; 11.0
CN(C)C(Nc1cccc(O)c1)C1CCCCCCS1: CN(C)C(N=C1C=CCC(=O)C1)C1CCCCCCS1; 18.6; 17.8
CN(C)C(Nc1cccc(O)c1)C1CCCCCCS1: CN(C)C(N=C1CC=CC(=O)C1)C1CCCCCCS1; 14.7; 14.5
CN(C)C(Nc1cccc(O)c1)C1CCCCCCS1: CN(C)C(N=C1C=C(O)C=CC1)C1CCCCCCS1; 23.1; 22.6
CN(C)C(OC(F)(F)F)C(C)(C)CC(=O)c1ncn[nH]1: CN(C)C(OC(F)(F)F)C(C)(C)CC(O)=C1N=CN=N1; 25.3; 25.0
CN(C)C(OC(F)(F)F)C(C)(C)CC(=O)c1ncn[nH]1: CN(C)C(OC(F)(F)F)C(C)(C)CC(=O)c1nnc[nH]1; 8.2; 7.6
CN(C)C(OC(F)(F)F)C(C)(C)CC(=O)c1ncn[nH]1: CN(C)C(OC(F)(F)F)C(C)(C)C=C(O)c1ncn[nH]1; 9.5; 9.2
CN(C)C(OC(F)(F)F)C(C)(C)CC(=O)c1ncn[nH]1: CN(C)C(OC(F)(F)F)C(C)(C)CC(=O)C1N=CN=N1; 36.3; 35.6
CN(C)C1(C(Cl)(C=NO)Cc2nnsn2)COOC1: CN(C)C1(C(Cl)(CN=O)Cc2nnsn2)COOC1; 12.7; 12.9